Distorted molecules, calculated positions (Å) and forces (meV/Å, ±9). Atoms in the order of the SMILES, hydrogens last

C#CCC(=O)/C=C(\O)C(=O)O

Energy above the relaxed shape: 917 meV

| atom | x (Å) | y (Å) | z (Å) | Fx (meV/Å) | Fy (meV/Å) | Fz (meV/Å) |
| --- | --- | --- | --- | --- | --- | --- |
| C1 | 2.384 | -2.496 | -0.086 | 892 | -4371 | -3408 |
| C2 | 2.175 | -1.533 | 0.572 | -471 | 1799 | 1191 |
| C3 | 1.836 | -0.369 | 1.384 | 3 | -815 | 946 |
| C4 | 0.718 | 0.484 | 0.869 | 95 | -1885 | -2227 |
| O5 | 0.769 | 1.652 | 1.095 | -35 | 3188 | 1085 |
| C6 | -0.322 | -0.034 | -0.048 | 3176 | -146 | 2915 |
| C7 | -1.257 | 0.754 | -0.448 | -3798 | 2416 | -1831 |
| O8 | -1.355 | 2.111 | -0.235 | 578 | -1835 | 58 |
| C9 | -2.397 | 0.169 | -1.323 | 1671 | 6202 | 1466 |
| O10 | -2.426 | -0.933 | -1.607 | -725 | -5409 | -1362 |
| O11 | -3.200 | 1.131 | -1.799 | -233 | 735 | 316 |
| H12 | 2.568 | -3.421 | -0.802 | -493 | 2694 | 2170 |
| H13 | 1.489 | -0.721 | 2.370 | 163 | -12 | -163 |
| H14 | 2.690 | 0.278 | 1.592 | -108 | -72 | -210 |
| H15 | -0.296 | -1.039 | -0.246 | -337 | -2128 | -724 |
| H16 | -0.528 | 2.244 | 0.297 | -150 | 678 | 141 |
| H17 | -2.923 | 2.002 | -1.417 | -228 | -1039 | -363 |

COC[C@H]1CCC=C1F

Energy above the relaxed shape: 306 meV

| atom | x (Å) | y (Å) | z (Å) | Fx (meV/Å) | Fy (meV/Å) | Fz (meV/Å) |
| --- | --- | --- | --- | --- | --- | --- |
| C1 | 1.959 | -1.669 | 1.830 | -21 | 20 | -12 |
| O2 | 0.902 | -0.758 | 1.635 | 12 | -29 | 24 |
| C3 | 0.274 | -0.954 | 0.390 | 109 | 200 | -24 |
| C4 | -0.850 | 0.057 | 0.257 | -846 | -503 | -241 |
| C5 | -0.450 | 1.492 | 0.054 | 4824 | 580 | 1987 |
| C6 | -0.406 | 1.818 | -1.418 | -699 | -14 | -712 |
| C7 | -1.360 | 0.788 | -1.957 | -113 | -22 | -396 |
| C8 | -1.587 | -0.135 | -1.030 | -179 | -349 | -58 |
| F9 | -2.352 | -1.225 | -1.186 | -26 | -25 | -71 |
| H10 | 2.400 | -1.453 | 2.798 | 3 | 1 | 10 |
| H11 | 2.721 | -1.561 | 1.053 | 5 | -1 | 1 |
| H12 | 1.595 | -2.701 | 1.822 | 4 | -6 | -3 |
| H13 | 0.997 | -0.816 | -0.426 | 12 | -7 | -2 |
| H14 | -0.120 | -1.975 | 0.320 | -37 | 28 | -4 |
| H15 | -1.510 | -0.058 | 1.119 | -9 | -42 | -15 |
| H16 | 0.642 | 1.630 | 0.523 | -2147 | -215 | -863 |
| H17 | -1.024 | 2.176 | 0.627 | -905 | 459 | 241 |
| H18 | -0.744 | 2.836 | -1.605 | -7 | 18 | -57 |
| H19 | 0.574 | 1.718 | -1.891 | 33 | -44 | 196 |
| H20 | -1.765 | 0.776 | -2.957 | -11 | -51 | 0 |

O=C(Cc1cccs1)/N=C/Cl

Energy above the relaxed shape: 295 meV

| atom | x (Å) | y (Å) | z (Å) | Fx (meV/Å) | Fy (meV/Å) | Fz (meV/Å) |
| --- | --- | --- | --- | --- | --- | --- |
| O1 | -2.224 | 2.202 | -0.402 | 13 | -4 | -6 |
| C2 | -1.085 | 1.826 | -0.307 | -22 | 20 | 36 |
| C3 | -0.353 | 1.048 | -1.384 | -27 | 10 | -25 |
| C4 | 0.034 | -0.308 | -0.882 | -45 | -351 | 141 |
| C5 | 1.278 | -0.756 | -0.534 | -194 | -418 | 138 |
| C6 | 1.265 | -2.081 | -0.014 | -1471 | -1220 | 287 |
| C7 | -0.016 | -2.687 | 0.060 | 2600 | 6290 | -2090 |
| S8 | -1.162 | -1.505 | -0.558 | 127 | -689 | 280 |
| N9 | -0.278 | 2.126 | 0.814 | -4 | -23 | 5 |
| C10 | -0.428 | 1.445 | 1.856 | 1 | 15 | -19 |
| Cl11 | 0.507 | 1.763 | 3.268 | 3 | 0 | -2 |
| H12 | -1.011 | 0.993 | -2.248 | -1 | -3 | -4 |
| H13 | 0.551 | 1.593 | -1.656 | -9 | -28 | 12 |
| H14 | 2.167 | -0.154 | -0.642 | 35 | -35 | 16 |
| H15 | 2.146 | -2.616 | 0.305 | 106 | 54 | -5 |
| H16 | -0.293 | -3.586 | 0.367 | -1109 | -3614 | 1233 |
| H17 | -1.123 | 0.620 | 1.986 | -3 | -6 | 4 |

OCC/C=C(\O)C1CC1

Energy above the relaxed shape: 10101 meV

| atom | x (Å) | y (Å) | z (Å) | Fx (meV/Å) | Fy (meV/Å) | Fz (meV/Å) |
| --- | --- | --- | --- | --- | --- | --- |
| O1 | 2.621 | -1.402 | -0.274 | -1356 | -2353 | -2587 |
| C2 | 1.154 | -2.564 | -0.232 | 9521 | -405 | 2326 |
| C3 | 0.370 | -2.047 | 0.733 | 1268 | 13756 | 1165 |
| C4 | -0.417 | -0.754 | 0.094 | 4901 | 3448 | 1153 |
| C5 | 0.170 | 0.656 | -0.066 | -2468 | -6663 | 984 |
| O6 | 1.452 | 1.029 | 0.081 | -458 | -770 | 253 |
| C7 | -0.809 | 1.641 | -0.450 | 12269 | 1947 | -6950 |
| C8 | -1.449 | 2.563 | 0.374 | 7445 | 10019 | 16564 |
| C9 | -2.081 | 1.733 | -0.259 | -18379 | -6319 | -8779 |
| H10 | 3.023 | -1.670 | -1.188 | -1021 | 923 | 2497 |
| H11 | 1.010 | -2.681 | -1.216 | -1192 | -495 | -3205 |
| H12 | 1.816 | -3.259 | 0.331 | -353 | -642 | -1505 |
| H13 | -0.253 | -2.694 | 0.972 | -5908 | -5603 | 3121 |
| H14 | 0.914 | -1.347 | 1.711 | -1071 | -3158 | -2650 |
| H15 | -1.385 | -0.893 | -0.227 | -2068 | -20 | -547 |
| H16 | 1.989 | 0.188 | 0.114 | -277 | 539 | -330 |
| H17 | -0.311 | 2.274 | -1.435 | -1440 | -1812 | 2307 |
| H18 | -1.371 | 3.623 | 0.572 | -308 | 59 | -1487 |
| H19 | -1.316 | 2.301 | 1.797 | -113 | 147 | -3654 |
| H20 | -2.836 | 2.269 | -0.964 | 1595 | -974 | -305 |
| H21 | -2.743 | 0.973 | -0.013 | -589 | -1623 | 1627 |

CN(/C=C\C(F)F)CCCl

Energy above the relaxed shape: 278 meV

| atom | x (Å) | y (Å) | z (Å) | Fx (meV/Å) | Fy (meV/Å) | Fz (meV/Å) |
| --- | --- | --- | --- | --- | --- | --- |
| C1 | 0.698 | 0.048 | 1.292 | 34 | 21 | -3 |
| N2 | -0.033 | -0.659 | 0.264 | 127 | 11 | -63 |
| C3 | -1.124 | -0.112 | -0.356 | -45 | 26 | -34 |
| C4 | -1.777 | 1.051 | -0.161 | 10 | -21 | 8 |
| C5 | -1.453 | 2.164 | 0.762 | -25 | -9 | -24 |
| F6 | -2.016 | 3.310 | 0.290 | 6 | 2 | -1 |
| F7 | -1.997 | 1.965 | 2.008 | -3 | 0 | 15 |
| C8 | 0.675 | -1.713 | -0.432 | -1010 | -650 | 5 |
| C9 | 1.606 | -1.227 | -1.481 | 3632 | 2165 | 2223 |
| Cl10 | 2.529 | -2.511 | -2.238 | -67 | -475 | -319 |
| H11 | 1.354 | -0.659 | 1.798 | -13 | 13 | -8 |
| H12 | 0.003 | 0.452 | 2.026 | -6 | -14 | -6 |
| H13 | 1.313 | 0.863 | 0.899 | 2 | -14 | 9 |
| H14 | -1.543 | -0.775 | -1.105 | 9 | -1 | 12 |
| H15 | -2.688 | 1.195 | -0.723 | 12 | 2 | 8 |
| H16 | -0.396 | 2.360 | 0.910 | 16 | 7 | -1 |
| H17 | 1.190 | -2.337 | 0.297 | 88 | 44 | -75 |
| H18 | -0.047 | -2.341 | -0.954 | -274 | -176 | 274 |
| H19 | 1.189 | -0.580 | -2.203 | -794 | 336 | -923 |
| H20 | 2.439 | -0.557 | -0.945 | -1701 | -1268 | -1098 |

CP(C)/C=C/C(=O)O

Energy above the relaxed shape: 1138 meV

| atom | x (Å) | y (Å) | z (Å) | Fx (meV/Å) | Fy (meV/Å) | Fz (meV/Å) |
| --- | --- | --- | --- | --- | --- | --- |
| C1 | 1.674 | 0.991 | 1.056 | 7 | -3 | -6 |
| P2 | 0.971 | 1.001 | -0.646 | 10 | -22 | 1 |
| C3 | -0.010 | 2.549 | -0.554 | -22 | 14 | -15 |
| C4 | -0.371 | -0.199 | -0.396 | -3 | -44 | 2 |
| C5 | -0.184 | -1.522 | -0.467 | 90 | -11 | -28 |
| C6 | -1.310 | -2.448 | -0.224 | -378 | -578 | 88 |
| O7 | -2.448 | -2.134 | 0.015 | -111 | 184 | 24 |
| O8 | -0.911 | -3.736 | -0.302 | -4064 | -3010 | 858 |
| H9 | 2.427 | 1.775 | 1.127 | -1 | -2 | 3 |
| H10 | 0.911 | 1.154 | 1.816 | -4 | -2 | 3 |
| H11 | 2.160 | 0.033 | 1.236 | -2 | 12 | 2 |
| H12 | -0.638 | 2.636 | -1.440 | 12 | -1 | 11 |
| H13 | 0.668 | 3.401 | -0.540 | -4 | -9 | 3 |
| H14 | -0.640 | 2.580 | 0.335 | 5 | 7 | -3 |
| H15 | -1.377 | 0.151 | -0.180 | -10 | 6 | 7 |
| H16 | 0.777 | -1.962 | -0.700 | 9 | 11 | -3 |
| H17 | -1.933 | -4.431 | -0.086 | 4466 | 3449 | -949 |

C[S@](=O)[C@@H]1C=C[C@@H](O)C=C1

Energy above the relaxed shape: 1428 meV

| atom | x (Å) | y (Å) | z (Å) | Fx (meV/Å) | Fy (meV/Å) | Fz (meV/Å) |
| --- | --- | --- | --- | --- | --- | --- |
| C1 | -0.271 | -1.899 | -1.398 | 3844 | -1975 | -3011 |
| S2 | 1.511 | -1.548 | -1.159 | 277 | -2288 | 1908 |
| O3 | 2.052 | -2.687 | -0.264 | -783 | 1754 | -1552 |
| C4 | 1.293 | -0.133 | -0.014 | 1768 | -336 | 950 |
| C5 | 0.567 | -0.464 | 1.249 | -2064 | 2025 | -2198 |
| C6 | -0.605 | 0.173 | 1.448 | -1493 | -700 | 1157 |
| C7 | -1.264 | 1.259 | 0.558 | 542 | -326 | 1644 |
| O8 | -1.652 | 2.387 | 1.440 | 4727 | 705 | 606 |
| C9 | -0.315 | 1.628 | -0.589 | -4133 | 1686 | 2193 |
| C10 | 0.801 | 1.006 | -0.771 | 1660 | 671 | -1904 |
| H11 | -0.668 | -2.111 | -0.523 | -1902 | -759 | 4275 |
| H12 | -0.291 | -2.822 | -2.012 | -37 | 780 | 70 |
| H13 | -0.646 | -1.071 | -1.851 | -1443 | 2153 | -1463 |
| H14 | 2.340 | 0.082 | 0.287 | -230 | -246 | -442 |
| H15 | 0.876 | -1.243 | 1.859 | 753 | -1168 | 975 |
| H16 | -1.228 | -0.162 | 2.344 | 861 | 769 | -1221 |
| H17 | -2.286 | 0.970 | 0.291 | 469 | -422 | -611 |
| H18 | -0.696 | 2.719 | 1.851 | -3744 | -1115 | -1454 |
| H19 | -0.656 | 2.549 | -1.075 | 534 | -502 | -347 |
| H20 | 1.373 | 1.444 | -1.601 | 394 | -705 | 425 |

C=CC[C@@H]1C=C[C@@H]([SiH3])C=C1

Energy above the relaxed shape: 2623 meV

| atom | x (Å) | y (Å) | z (Å) | Fx (meV/Å) | Fy (meV/Å) | Fz (meV/Å) |
| --- | --- | --- | --- | --- | --- | --- |
| C1 | -2.651 | 1.625 | 2.391 | 10 | -1 | 40 |
| C2 | -2.459 | 1.479 | 1.081 | -57 | -18 | -11 |
| C3 | -2.084 | 0.195 | 0.413 | 67 | 143 | 84 |
| C4 | -0.732 | 0.276 | -0.324 | -1166 | 845 | 143 |
| C5 | -0.513 | -0.960 | -1.149 | -7522 | 5258 | 755 |
| C6 | 0.611 | -1.377 | -0.993 | 5656 | -11755 | -6161 |
| C7 | 1.855 | -1.225 | -0.422 | 2207 | 2405 | 2402 |
| Si8 | 3.126 | -0.528 | -1.634 | 14 | 3 | -201 |
| C9 | 1.543 | -0.188 | 0.612 | 1096 | 681 | 989 |
| C10 | 0.398 | 0.497 | 0.640 | -67 | 41 | 10 |
| H11 | -2.547 | 0.787 | 3.067 | -6 | -3 | -1 |
| H12 | -2.921 | 2.579 | 2.820 | 4 | 16 | 5 |
| H13 | -2.568 | 2.345 | 0.434 | 4 | -12 | -2 |
| H14 | -2.043 | -0.612 | 1.147 | -11 | -6 | 1 |
| H15 | -2.852 | -0.068 | -0.320 | -9 | -5 | -22 |
| H16 | -0.794 | 1.141 | -0.999 | -3 | 75 | 47 |
| H17 | -1.353 | -1.309 | -1.738 | 440 | -285 | -24 |
| H18 | 0.709 | -2.532 | -1.794 | -118 | 2743 | 1905 |
| H19 | 2.324 | -2.095 | 0.048 | -442 | -179 | -194 |
| H20 | 4.347 | -0.121 | -0.907 | -52 | -34 | 51 |
| H21 | 3.486 | -1.553 | -2.636 | -12 | 9 | 32 |
| H22 | 2.544 | 0.643 | -2.315 | -12 | -2 | 26 |
| H23 | 2.308 | 0.022 | 1.349 | -36 | 117 | 159 |
| H24 | 0.244 | 1.244 | 1.410 | 15 | -37 | -31 |